# Enthalpies of homolysis (computed, isolated molecules, 298.15 K, from a machine-learned potential, ±0.02 eV)

## O=CCC(=O)NCCc1ccccc1

bond: radicals formed; enthalpy of homolysis (eV)
C-C: formyl radical, [CH]=O + [CH2]C(=O)NCCc1ccccc1; 3.471
C-C: [CH2]C=O + O=[C]NCCc1ccccc1; 3.516
C-N: O=[C]CC=O + [NH]CCc1ccccc1; 4.347
C-N: [NH]C(=O)CC=O + [CH2]Cc1ccccc1; 4.328
C-C: [CH2]NC(=O)CC=O + benzyl radical, [CH2]c1ccccc1; 3.117
C-C: [CH2]CNC(=O)CC=O + phenyl radical, [c]1ccccc1; 4.533
C-H: O=[C]CC(=O)NCCc1ccccc1 + hydrogen atom, [H]; 3.899
C-H: O=C[CH]C(=O)NCCc1ccccc1 + hydrogen atom, [H]; 3.899
N-H: O=CCC(=O)[N]CCc1ccccc1 + hydrogen atom, [H]; 4.791
C-H: O=CCC(=O)N[CH]Cc1ccccc1 + hydrogen atom, [H]; 4.099
C-H: O=CCC(=O)NC[CH]c1ccccc1 + hydrogen atom, [H]; 3.972
C-H: O=CCC(=O)NCCc1[c]cccc1 + hydrogen atom, [H]; 4.879
C-H: O=CCC(=O)NCCc1c[c]ccc1 + hydrogen atom, [H]; 4.876
C-H: O=CCC(=O)NCCc1cc[c]cc1 + hydrogen atom, [H]; 4.896

## O=CCC(=O)NCCl

C-C: formyl radical, [CH]=O + [CH2]C(=O)NCCl; 3.541
C-C: [CH2]C=O + O=[C]NCCl; 3.563
C-N: O=[C]CC=O + [NH]CCl; 4.270
C-N: [NH]C(=O)CC=O + [CH2]Cl; 4.196
C-Cl: [CH2]NC(=O)CC=O + chlorine atom, [Cl]; 3.363
C-H: O=[C]CC(=O)NCCl + hydrogen atom, [H]; 3.929
C-H: O=C[CH]C(=O)NCCl + hydrogen atom, [H]; 3.911
N-H: O=CCC(=O)[N]CCl + hydrogen atom, [H]; 4.873
C-H: O=CCC(=O)N[CH]Cl + hydrogen atom, [H]; 4.106

## O=CCC(=O)NCF

C-C: formyl radical, [CH]=O + [CH2]C(=O)NCF; 3.463
C-C: [CH2]C=O + O=[C]NCF; 3.529
C-N: O=[C]CC=O + [NH]CF; 4.243
C-N: [NH]C(=O)CC=O + [CH2]F; 4.458
C-F: [CH2]NC(=O)CC=O + fluorine atom, [F]; 4.701
C-H: O=[C]CC(=O)NCF + hydrogen atom, [H]; 3.925
C-H: O=C[CH]C(=O)NCF + hydrogen atom, [H]; 3.912
N-H: O=CCC(=O)[N]CF + hydrogen atom, [H]; 4.784
C-H: O=CCC(=O)N[CH]F + hydrogen atom, [H]; 4.277

## O=CCC(=O)NCO

C-C: formyl radical, [CH]=O + [CH2]C(=O)NCO; 3.464
C-C: [CH2]C=O + O=[C]NCO; 3.564
C-N: O=[C]CC=O + [NH]CO; 4.342
C-N: [NH]C(=O)CC=O + [CH2]O; 4.339
C-O: [CH2]NC(=O)CC=O + hydroxyl radical, [OH]; 4.000
C-H: O=[C]CC(=O)NCO + hydrogen atom, [H]; 3.918
C-H: O=C[CH]C(=O)NCO + hydrogen atom, [H]; 3.912
N-H: O=CCC(=O)[N]CO + hydrogen atom, [H]; 4.816
C-H: O=CCC(=O)N[CH]O + hydrogen atom, [H]; 4.105
O-H: [O]CNC(=O)CC=O + hydrogen atom, [H]; 4.672

## O=CCC(=O)NC[N+](=O)[O-]

C-C: formyl radical, [CH]=O + [CH2]C(=O)NC[N+](=O)[O-]; 3.473
C-C: [CH2]C=O + O=[C]NC[N+](=O)[O-]; 3.627
C-N: O=[C]CC=O + [NH]C[N+](=O)[O-]; 4.270
C-N: [NH]C(=O)CC=O + [CH2][N+](=O)[O-]; 4.293
C-H: O=[C]CC(=O)NC[N+](=O)[O-] + hydrogen atom, [H]; 3.943
C-H: O=C[CH]C(=O)NC[N+](=O)[O-] + hydrogen atom, [H]; 3.925
N-H: O=CCC(=O)[N]C[N+](=O)[O-] + hydrogen atom, [H]; 4.913
C-H: O=CCC(=O)N[CH][N+](=O)[O-] + hydrogen atom, [H]; 3.876
C-N: [CH2]NC(=O)CC=O + O=[N+][O-]; 2.377

## O=CCC(=O)NC[SiH3]

C-C: formyl radical, [CH]=O + [CH2]C(=O)NC[SiH3]; 3.495
C-C: [CH2]C=O + O=[C]NC[SiH3]; 3.531
C-N: O=[C]CC=O + [NH]C[SiH3]; 4.160
C-N: [NH]C(=O)CC=O + [CH2][SiH3]; 4.020
C-Si: [CH2]NC(=O)CC=O + [SiH3]; 3.312
C-H: O=[C]CC(=O)NC[SiH3] + hydrogen atom, [H]; 3.914
C-H: O=C[CH]C(=O)NC[SiH3] + hydrogen atom, [H]; 3.894
N-H: O=CCC(=O)[N]C[SiH3] + hydrogen atom, [H]; 4.543
C-H: O=CCC(=O)N[CH][SiH3] + hydrogen atom, [H]; 3.980
Si-H: O=CCC(=O)NC[SiH2] + hydrogen atom, [H]; 4.003

## O=CCC(=O)NCc1ccccc1

C-C: formyl radical, [CH]=O + [CH2]C(=O)NCc1ccccc1; 3.484
C-C: [CH2]C=O + O=[C]NCc1ccccc1; 3.523
C-N: O=[C]CC=O + [NH]Cc1ccccc1; 4.325
C-N: [NH]C(=O)CC=O + benzyl radical, [CH2]c1ccccc1; 3.724
C-C: [CH2]NC(=O)CC=O + phenyl radical, [c]1ccccc1; 4.150
C-H: O=[C]CC(=O)NCc1ccccc1 + hydrogen atom, [H]; 3.907
C-H: O=C[CH]C(=O)NCc1ccccc1 + hydrogen atom, [H]; 3.901
N-H: O=CCC(=O)[N]Cc1ccccc1 + hydrogen atom, [H]; 4.784
C-H: O=CCC(=O)N[CH]c1ccccc1 + hydrogen atom, [H]; 3.649
C-H: O=CCC(=O)NCc1[c]cccc1 + hydrogen atom, [H]; 4.877
C-H: O=CCC(=O)NCc1c[c]ccc1 + hydrogen atom, [H]; 4.880
C-H: O=CCC(=O)NCc1cc[c]cc1 + hydrogen atom, [H]; 4.889

## O=CCNC(=O)CBr

C-C: formyl radical, [CH]=O + [CH2]NC(=O)CBr; 3.351
C-N: [CH2]C=O + [NH]C(=O)CBr; 3.968
C-N: [NH]CC=O + O=[C]CBr; 4.253
C-C: O=[C]NCC=O + [CH2]Br; 3.773
C-Br: [CH2]C(=O)NCC=O + bromine atom, [Br]; 2.847
C-H: O=[C]CNC(=O)CBr + hydrogen atom, [H]; 3.978
C-H: O=C[CH]NC(=O)CBr + hydrogen atom, [H]; 3.518
N-H: O=CC[N]C(=O)CBr + hydrogen atom, [H]; 4.844
C-H: O=CCNC(=O)[CH]Br + hydrogen atom, [H]; 4.077